**Proton affinities of CC(=O)c1cccc(C(=O)CCN)c1, computed (gas phase, 298.15 K, machine-learned potential, ±0.6 kcal/mol)**

{"ion_formed": "CC(=O)c1cccc(C(=O)CC[NH3+])c1", "atom": "N", "proton_affinity_kcal_per_mol": 227.7}
{"ion_formed": "CC(=O)c1cccc(C(=[OH+])CCN)c1", "atom": "O", "proton_affinity_kcal_per_mol": 205.7}
{"ion_formed": "CC(=[OH+])c1cccc(C(=O)CCN)c1", "atom": "O", "proton_affinity_kcal_per_mol": 203.9}